**Tautomeric equilibria (computed, gas phase, 298.15 K, ±0.015 eV)**

tautomer A: tautomer B; ΔH (A to B) (eV); ΔG (A to B) (eV); B at equilibrium (%)
C=CCNC=CCCl: C=CCN=CCCCl; -0.116; -0.143; >99
CC(N=O)N(C)C: CC(=NO)N(C)C; -0.938; -0.928; >99